Calculated electron affinities of radicals (isolated molecules, 298.15 K, ±3 kJ/mol):

{"radical": "[NH]Cc1cccc(NC(=O)CC(N)=O)c1", "anion": "[NH-]Cc1cccc(NC(=O)CC(N)=O)c1", "electron_affinity_kj_per_mol": 126.2}
{"radical": "NCc1cccc(NC(=O)[CH]C(N)=O)c1", "anion": "NCc1cccc(NC(=O)[CH-]C(N)=O)c1", "electron_affinity_kj_per_mol": 281.6}
{"radical": "NCc1cccc([N]C(=O)CC(N)=O)c1", "anion": "NCc1cccc([N-]C(=O)CC(N)=O)c1", "electron_affinity_kj_per_mol": 305.8}
{"radical": "[NH]C(=O)CC(=O)Nc1cccc(CN)c1", "anion": "[NH-]C(=O)CC(=O)Nc1cccc(CN)c1", "electron_affinity_kj_per_mol": 365.1}